Bond dissociation enthalpies, computed (gas phase, 298.15 K, ±0.5 kcal/mol):

CCCC(=O)NCCO:

{"bond": "N-H", "radicals_formed": "CCCC(=O)[N]CCO + [H]", "bond_dissociation_enthalpy_kcal_per_mol": 107.6}
{"bond": "O-H", "radicals_formed": "CCCC(=O)NCC[O] + [H]", "bond_dissociation_enthalpy_kcal_per_mol": 106.7}
{"bond": "C-H", "radicals_formed": "[CH2]CCC(=O)NCCO + [H]", "bond_dissociation_enthalpy_kcal_per_mol": 101.7}
{"bond": "C-H", "radicals_formed": "C[CH]CC(=O)NCCO + [H]", "bond_dissociation_enthalpy_kcal_per_mol": 98.9}
{"bond": "C-N", "radicals_formed": "CCCC([NH])=O + [CH2]CO", "bond_dissociation_enthalpy_kcal_per_mol": 98.5}
{"bond": "C-N", "radicals_formed": "CCC[C]=O + [NH]CCO", "bond_dissociation_enthalpy_kcal_per_mol": 97.1}
{"bond": "C-O", "radicals_formed": "[CH2]CNC(=O)CCC + [OH]", "bond_dissociation_enthalpy_kcal_per_mol": 97.0}
{"bond": "C-H", "radicals_formed": "CC[CH]C(=O)NCCO + [H]", "bond_dissociation_enthalpy_kcal_per_mol": 94.4}
{"bond": "C-H", "radicals_formed": "CCCC(=O)N[CH]CO + [H]", "bond_dissociation_enthalpy_kcal_per_mol": 94.4}
{"bond": "C-H", "radicals_formed": "CCCC(=O)NC[CH]O + [H]", "bond_dissociation_enthalpy_kcal_per_mol": 92.4}
{"bond": "C-C", "radicals_formed": "[CH3] + [CH2]CC(=O)NCCO", "bond_dissociation_enthalpy_kcal_per_mol": 90.4}
{"bond": "C-C", "radicals_formed": "[CH2]CC + O=[C]NCCO", "bond_dissociation_enthalpy_kcal_per_mol": 89.2}
{"bond": "C-C", "radicals_formed": "[CH2]C + [CH2]C(=O)NCCO", "bond_dissociation_enthalpy_kcal_per_mol": 86.1}
{"bond": "C-C", "radicals_formed": "[CH2]NC(=O)CCC + [CH2]O", "bond_dissociation_enthalpy_kcal_per_mol": 82.6}

CCCC(=O)NCN:

{"bond": "N-H", "radicals_formed": "CCCC(=O)[N]CN + [H]", "bond_dissociation_enthalpy_kcal_per_mol": 108.0}
{"bond": "N-H", "radicals_formed": "CCCC(=O)NC[NH] + [H]", "bond_dissociation_enthalpy_kcal_per_mol": 101.7}
{"bond": "C-H", "radicals_formed": "[CH2]CCC(=O)NCN + [H]", "bond_dissociation_enthalpy_kcal_per_mol": 101.7}
{"bond": "C-H", "radicals_formed": "C[CH]CC(=O)NCN + [H]", "bond_dissociation_enthalpy_kcal_per_mol": 99.4}
{"bond": "C-N", "radicals_formed": "CCC[C]=O + [NH]CN", "bond_dissociation_enthalpy_kcal_per_mol": 96.7}
{"bond": "C-H", "radicals_formed": "CC[CH]C(=O)NCN + [H]", "bond_dissociation_enthalpy_kcal_per_mol": 95.5}
{"bond": "C-H", "radicals_formed": "CCCC(=O)N[CH]N + [H]", "bond_dissociation_enthalpy_kcal_per_mol": 93.5}
{"bond": "C-N", "radicals_formed": "CCCC([NH])=O + [CH2]N", "bond_dissociation_enthalpy_kcal_per_mol": 92.3}
{"bond": "C-C", "radicals_formed": "[CH3] + [CH2]CC(=O)NCN", "bond_dissociation_enthalpy_kcal_per_mol": 89.6}
{"bond": "C-C", "radicals_formed": "[CH2]CC + NCN[C]=O", "bond_dissociation_enthalpy_kcal_per_mol": 87.8}
{"bond": "C-C", "radicals_formed": "[CH2]C + [CH2]C(=O)NCN", "bond_dissociation_enthalpy_kcal_per_mol": 85.6}
{"bond": "C-N", "radicals_formed": "[CH2]NC(=O)CCC + [NH2]", "bond_dissociation_enthalpy_kcal_per_mol": 82.9}

CCCC(=O)NCO:

{"bond": "N-H", "radicals_formed": "CCCC(=O)[N]CO + [H]", "bond_dissociation_enthalpy_kcal_per_mol": 108.6}
{"bond": "O-H", "radicals_formed": "CCCC(=O)NC[O] + [H]", "bond_dissociation_enthalpy_kcal_per_mol": 107.7}
{"bond": "C-H", "radicals_formed": "[CH2]CCC(=O)NCO + [H]", "bond_dissociation_enthalpy_kcal_per_mol": 101.9}
{"bond": "C-H", "radicals_formed": "C[CH]CC(=O)NCO + [H]", "bond_dissociation_enthalpy_kcal_per_mol": 99.5}
{"bond": "C-N", "radicals_formed": "CCCC([NH])=O + [CH2]O", "bond_dissociation_enthalpy_kcal_per_mol": 98.1}
{"bond": "C-N", "radicals_formed": "CCC[C]=O + [NH]CO", "bond_dissociation_enthalpy_kcal_per_mol": 97.7}
{"bond": "C-H", "radicals_formed": "CC[CH]C(=O)NCO + [H]", "bond_dissociation_enthalpy_kcal_per_mol": 94.2}
{"bond": "C-O", "radicals_formed": "[CH2]NC(=O)CCC + [OH]", "bond_dissociation_enthalpy_kcal_per_mol": 93.0}
{"bond": "C-H", "radicals_formed": "CCCC(=O)N[CH]O + [H]", "bond_dissociation_enthalpy_kcal_per_mol": 93.0}
{"bond": "C-C", "radicals_formed": "[CH3] + [CH2]CC(=O)NCO", "bond_dissociation_enthalpy_kcal_per_mol": 90.1}
{"bond": "C-C", "radicals_formed": "[CH2]CC + O=[C]NCO", "bond_dissociation_enthalpy_kcal_per_mol": 89.4}
{"bond": "C-C", "radicals_formed": "[CH2]C + [CH2]C(=O)NCO", "bond_dissociation_enthalpy_kcal_per_mol": 85.7}

CCCNC(=O)CC#N:

{"bond": "C-C", "radicals_formed": "[CH2]C(=O)NCCC + [C]#N", "bond_dissociation_enthalpy_kcal_per_mol": 116.9}
{"bond": "N-H", "radicals_formed": "CCC[N]C(=O)CC#N + [H]", "bond_dissociation_enthalpy_kcal_per_mol": 110.1}
{"bond": "C-H", "radicals_formed": "[CH2]CCNC(=O)CC#N + [H]", "bond_dissociation_enthalpy_kcal_per_mol": 101.8}
{"bond": "C-N", "radicals_formed": "CCC[NH] + N#CC[C]=O", "bond_dissociation_enthalpy_kcal_per_mol": 101.3}
{"bond": "C-N", "radicals_formed": "[CH2]CC + N#CCC([NH])=O", "bond_dissociation_enthalpy_kcal_per_mol": 100.1}
{"bond": "C-H", "radicals_formed": "C[CH]CNC(=O)CC#N + [H]", "bond_dissociation_enthalpy_kcal_per_mol": 99.6}
{"bond": "C-H", "radicals_formed": "CC[CH]NC(=O)CC#N + [H]", "bond_dissociation_enthalpy_kcal_per_mol": 93.8}
{"bond": "C-H", "radicals_formed": "CCCNC(=O)[CH]C#N + [H]", "bond_dissociation_enthalpy_kcal_per_mol": 91.6}
{"bond": "C-C", "radicals_formed": "[CH3] + [CH2]CNC(=O)CC#N", "bond_dissociation_enthalpy_kcal_per_mol": 90.6}
{"bond": "C-C", "radicals_formed": "[CH2]C + [CH2]NC(=O)CC#N", "bond_dissociation_enthalpy_kcal_per_mol": 83.5}
{"bond": "C-C", "radicals_formed": "CCCN[C]=O + [CH2]C#N", "bond_dissociation_enthalpy_kcal_per_mol": 80.6}

CCCNC(=O)CCC:

{"bond": "N-H", "radicals_formed": "CCC[N]C(=O)CCC + [H]", "bond_dissociation_enthalpy_kcal_per_mol": 107.7}
{"bond": "C-H", "radicals_formed": "[CH2]CCC(=O)NCCC + [H]", "bond_dissociation_enthalpy_kcal_per_mol": 101.6}
{"bond": "C-H", "radicals_formed": "[CH2]CCNC(=O)CCC + [H]", "bond_dissociation_enthalpy_kcal_per_mol": 101.5}
{"bond": "C-H", "radicals_formed": "C[CH]CNC(=O)CCC + [H]", "bond_dissociation_enthalpy_kcal_per_mol": 99.8}
{"bond": "C-H", "radicals_formed": "C[CH]CC(=O)NCCC + [H]", "bond_dissociation_enthalpy_kcal_per_mol": 99.3}
{"bond": "C-N", "radicals_formed": "CCC[NH] + CCC[C]=O", "bond_dissociation_enthalpy_kcal_per_mol": 96.6}
{"bond": "C-N", "radicals_formed": "[CH2]CC + CCCC([NH])=O", "bond_dissociation_enthalpy_kcal_per_mol": 96.2}
{"bond": "C-H", "radicals_formed": "CC[CH]C(=O)NCCC + [H]", "bond_dissociation_enthalpy_kcal_per_mol": 94.7}
{"bond": "C-H", "radicals_formed": "CC[CH]NC(=O)CCC + [H]", "bond_dissociation_enthalpy_kcal_per_mol": 93.9}
{"bond": "C-C", "radicals_formed": "[CH3] + [CH2]CNC(=O)CCC", "bond_dissociation_enthalpy_kcal_per_mol": 90.4}
{"bond": "C-C", "radicals_formed": "[CH2]CC(=O)NCCC + [CH3]", "bond_dissociation_enthalpy_kcal_per_mol": 90.3}
{"bond": "C-C", "radicals_formed": "CCCN[C]=O + [CH2]CC", "bond_dissociation_enthalpy_kcal_per_mol": 87.9}
{"bond": "C-C", "radicals_formed": "[CH2]C(=O)NCCC + [CH2]C", "bond_dissociation_enthalpy_kcal_per_mol": 85.9}
{"bond": "C-C", "radicals_formed": "[CH2]C + [CH2]NC(=O)CCC", "bond_dissociation_enthalpy_kcal_per_mol": 82.9}

CCCNC(=O)CS:

{"bond": "N-H", "radicals_formed": "CCC[N]C(=O)CS + [H]", "bond_dissociation_enthalpy_kcal_per_mol": 108.4}
{"bond": "C-H", "radicals_formed": "[CH2]CCNC(=O)CS + [H]", "bond_dissociation_enthalpy_kcal_per_mol": 101.4}
{"bond": "C-H", "radicals_formed": "C[CH]CNC(=O)CS + [H]", "bond_dissociation_enthalpy_kcal_per_mol": 100.2}
{"bond": "C-N", "radicals_formed": "CCC[NH] + O=[C]CS", "bond_dissociation_enthalpy_kcal_per_mol": 98.1}
{"bond": "C-N", "radicals_formed": "[CH2]CC + [NH]C(=O)CS", "bond_dissociation_enthalpy_kcal_per_mol": 98.0}
{"bond": "C-H", "radicals_formed": "CC[CH]NC(=O)CS + [H]", "bond_dissociation_enthalpy_kcal_per_mol": 93.3}
{"bond": "C-H", "radicals_formed": "CCCNC(=O)[CH]S + [H]", "bond_dissociation_enthalpy_kcal_per_mol": 90.8}
{"bond": "C-C", "radicals_formed": "[CH3] + [CH2]CNC(=O)CS", "bond_dissociation_enthalpy_kcal_per_mol": 90.4}
{"bond": "S-H", "radicals_formed": "CCCNC(=O)C[S] + [H]", "bond_dissociation_enthalpy_kcal_per_mol": 86.9}
{"bond": "C-C", "radicals_formed": "[CH2]C + [CH2]NC(=O)CS", "bond_dissociation_enthalpy_kcal_per_mol": 82.7}
{"bond": "C-C", "radicals_formed": "CCCN[C]=O + [CH2]S", "bond_dissociation_enthalpy_kcal_per_mol": 81.8}
{"bond": "C-S", "radicals_formed": "[CH2]C(=O)NCCC + [SH]", "bond_dissociation_enthalpy_kcal_per_mol": 71.8}

CCCNC(=O)CSC:

{"bond": "N-H", "radicals_formed": "CCC[N]C(=O)CSC + [H]", "bond_dissociation_enthalpy_kcal_per_mol": 108.9}
{"bond": "C-H", "radicals_formed": "[CH2]CCNC(=O)CSC + [H]", "bond_dissociation_enthalpy_kcal_per_mol": 101.1}
{"bond": "C-H", "radicals_formed": "C[CH]CNC(=O)CSC + [H]", "bond_dissociation_enthalpy_kcal_per_mol": 99.8}
{"bond": "C-N", "radicals_formed": "CCC[NH] + CSC[C]=O", "bond_dissociation_enthalpy_kcal_per_mol": 98.7}
{"bond": "C-N", "radicals_formed": "[CH2]CC + CSCC([NH])=O", "bond_dissociation_enthalpy_kcal_per_mol": 97.9}
{"bond": "C-H", "radicals_formed": "[CH2]SCC(=O)NCCC + [H]", "bond_dissociation_enthalpy_kcal_per_mol": 94.6}
{"bond": "C-H", "radicals_formed": "CC[CH]NC(=O)CSC + [H]", "bond_dissociation_enthalpy_kcal_per_mol": 93.4}
{"bond": "C-C", "radicals_formed": "[CH3] + [CH2]CNC(=O)CSC", "bond_dissociation_enthalpy_kcal_per_mol": 90.6}
{"bond": "C-H", "radicals_formed": "CCCNC(=O)[CH]SC + [H]", "bond_dissociation_enthalpy_kcal_per_mol": 89.7}
{"bond": "C-C", "radicals_formed": "[CH2]C + [CH2]NC(=O)CSC", "bond_dissociation_enthalpy_kcal_per_mol": 82.8}
{"bond": "C-C", "radicals_formed": "CCCN[C]=O + [CH2]SC", "bond_dissociation_enthalpy_kcal_per_mol": 81.6}
{"bond": "C-S", "radicals_formed": "CCCNC(=O)C[S] + [CH3]", "bond_dissociation_enthalpy_kcal_per_mol": 74.6}
{"bond": "C-S", "radicals_formed": "[CH2]C(=O)NCCC + C[S]", "bond_dissociation_enthalpy_kcal_per_mol": 71.2}

CCNC(=O)CC:

{"bond": "N-H", "radicals_formed": "CC[N]C(=O)CC + [H]", "bond_dissociation_enthalpy_kcal_per_mol": 106.6}
{"bond": "C-H", "radicals_formed": "[CH2]CNC(=O)CC + [H]", "bond_dissociation_enthalpy_kcal_per_mol": 102.2}
{"bond": "C-H", "radicals_formed": "[CH2]CC(=O)NCC + [H]", "bond_dissociation_enthalpy_kcal_per_mol": 101.6}
{"bond": "C-N", "radicals_formed": "CC[NH] + CC[C]=O", "bond_dissociation_enthalpy_kcal_per_mol": 95.9}
{"bond": "C-N", "radicals_formed": "[CH2]C + CCC([NH])=O", "bond_dissociation_enthalpy_kcal_per_mol": 95.0}
{"bond": "C-H", "radicals_formed": "C[CH]C(=O)NCC + [H]", "bond_dissociation_enthalpy_kcal_per_mol": 93.5}
{"bond": "C-H", "radicals_formed": "C[CH]NC(=O)CC + [H]", "bond_dissociation_enthalpy_kcal_per_mol": 92.9}
{"bond": "C-C", "radicals_formed": "CCN[C]=O + [CH2]C", "bond_dissociation_enthalpy_kcal_per_mol": 87.0}
{"bond": "C-C", "radicals_formed": "[CH2]C(=O)NCC + [CH3]", "bond_dissociation_enthalpy_kcal_per_mol": 86.3}
{"bond": "C-C", "radicals_formed": "[CH3] + [CH2]NC(=O)CC", "bond_dissociation_enthalpy_kcal_per_mol": 83.6}